Conformers (computed, gas phase, atoms numbered as in the SMILES, hydrogens last, ±0.004 eV)

CC(C)[C@H](O)/C=C\C=O

conformer: shape | relative energy (eV)
1: C1-C2-C4-O5 -55°; C2-C4-O5-H18 166°; C2-C4-C6-C7 -166°; C6-C7-C8-O9 -20°; hydrogen bond O5-H···O9 2.02 Å | 0.000
2: C1-C2-C4-O5 -53°; C2-C4-O5-H18 -66°; C2-C4-C6-C7 86°; C6-C7-C8-O9 -1°; hydrogen bond O5-H···O9 1.81 Å | 0.035
3: C1-C2-C4-O5 -59°; C2-C4-O5-H18 171°; C2-C4-C6-C7 -109°; C6-C7-C8-O9 15° | 0.063
4: C1-C2-C4-O5 -63°; C2-C4-O5-H18 175°; C2-C4-C6-C7 -105°; C6-C7-C8-O9 178° | 0.070
5: C1-C2-C4-O5 -170°; C2-C4-O5-H18 57°; C2-C4-C6-C7 -97°; C6-C7-C8-O9 176° | 0.073

CC/N=C/C=O

1: C1-C2-N3-C4 -120°; N3-C4-C5-O6 179° | 0.000
2: C1-C2-N3-C4 178°; N3-C4-C5-O6 -179° | 0.075